Tautomers (calculated, isolated molecules, 298.15 K, ±1.7 kJ/mol):

tautomer A,tautomer B,ΔH (A to B) (kJ/mol),ΔG (A to B) (kJ/mol)
CC(O)=C1CCCC1C,CC(=O)C1CCCC1C,-40.2,-42.8
C=C(O)C1CCCC1C,CC(=O)C1CCCC1C,-47.0,-48.9
N=C(O)C=C=O,NC(=O)C=C=O,-48.9,-50.9
N=C(O)C#CO,NC(=O)C=C=O,-196.9,-195.3
NCCN=C(O)NCBr,NCCNC(=O)NCBr,-47.1,-51.1
NCCNC(O)=NCBr,NCCNC(=O)NCBr,-61.2,-60.6